**Proton affinities (computed, isolated molecules, 298.15 K, machine-learned potential, ±0.03 eV)**

COC(=O)C(=O)c1cccc(C=O)c1

ion formed: atom | proton affinity (eV)
- COC(=O)C(=[OH+])c1cccc(C=O)c1: O | 8.647
- COC(=[OH+])C(=O)c1cccc(C=O)c1: O | 8.573
- COC(=O)C(=O)c1cccc(C=[OH+])c1: O | 8.570
- C[OH+]C(=O)C(=O)c1cccc(C=O)c1: O | 7.889

COC(=O)C(C#N)(SC)n1nc(C)c2nncnc21

- COC(=O)C(C#N)(SC)n1nc(C)c2n[nH+]cnc21: N | 9.499
- COC(=O)C(C#N)(SC)n1nc(C)c2nnc[nH+]c21: N | 9.168
- COC(=O)C(C#N)(SC)n1nc(C)c2[nH+]ncnc21: N | 9.132
- COC(=O)C(C#N)(SC)n1[nH+]c(C)c2nncnc21: N | 9.052
- COC(=O)C(C#N)([SH+]C)n1nc(C)c2nncnc21: S | 8.363
- COC(=O)C(C#[NH+])(SC)n1nc(C)c2nncnc21: N | 8.194

COC(=O)C(C(=O)O)c1nncc(NO)c1N

- COC(=O)C(C(=O)O)c1n[nH+]cc(NO)c1N: N | 10.204
- COC(=O)C(C(=O)O)c1[nH+]ncc(NO)c1N: N | 10.139
- COC(=O)C(C(=O)O)c1nncc(NO)c1[NH3+]: N | 9.448
- COC(=O)C(C(=O)O)c1nncc([NH2+]O)c1N: N | 8.675

COC(=O)C(C(=O)c1ncnc2cnccc12)S(N)(=O)=O

- COC(=O)C(C(=O)c1ncnc2c[nH+]ccc12)S(N)(=O)=O: N | 9.475
- COC(=O)C(C(=O)c1[nH+]cnc2cnccc12)S(N)(=O)=O: N | 9.467
- COC(=O)C(C(=O)c1nc[nH+]c2cnccc12)S(N)(=O)=O: N | 9.166
- COC(=[OH+])C(C(=O)c1ncnc2cnccc12)S(N)(=O)=O: O | 8.791
- COC(=O)C(C(=[OH+])c1ncnc2cnccc12)S(N)(=O)=O: O | 8.650
- COC(=O)C(C(=O)c1ncnc2cnccc12)S(N)(=O)=[OH+]: O | 8.600

COC(=O)C(C(C)=O)C(=O)N(c1cc2ncccc2cn1)C(F)F

- COC(=O)C(C(C)=O)C(=O)N(c1cc2[nH+]cccc2cn1)C(F)F: N | 9.727
- COC(=O)C(C(C)=O)C(=O)N(c1cc2ncccc2c[nH+]1)C(F)F: N | 9.716
- COC(=O)C(C(C)=O)C(=[OH+])N(c1cc2ncccc2cn1)C(F)F: O | 9.492

COC(=O)C(C(C)=O)C(Oc1cccnn1)C(=O)O

- COC(=O)C(C(C)=O)C(Oc1cccn[nH+]1)C(=O)O: N | 9.786
- COC(=O)C(C(C)=O)C(Oc1ccc[nH+]n1)C(=O)O: N | 9.632
- COC(=[OH+])C(C(C)=O)C(Oc1cccnn1)C(=O)O: O | 9.208

COC(=O)C(C(C)=O)c1cc(Oc2nnon2)cc(N)c1F

- COC(=[OH+])C(C(C)=O)c1cc(Oc2nnon2)cc(N)c1F: O | 9.204
- COC(=O)C(C(C)=[OH+])c1cc(Oc2nnon2)cc(N)c1F: O | 9.144
- COC(=O)C(C(C)=O)c1cc(Oc2nno[nH+]2)cc(N)c1F: N | 8.946
- COC(=O)C(C(C)=O)c1cc(Oc2nnon2)cc([NH3+])c1F: N | 8.929
- COC(=O)C(C(C)=O)c1cc(Oc2non[nH+]2)cc(N)c1F: N | 8.861
- COC(=O)C(C(C)=O)c1cc(Oc2n[nH+]on2)cc(N)c1F: N | 7.830
- COC(=O)C(C(C)=O)c1cc([OH+]c2nnon2)cc(N)c1F: O | 7.302

COC(=O)C(C(O)CO)N(C(=O)c1nn[nH]n1)c1cnon1

- COC(=O)C(C(O)CO)N(C(=O)c1nn[nH]n1)c1cno[nH+]1: N | 9.108
- COC(=O)C(C(O)CO)N(C(=O)c1n[nH]n[nH+]1)c1cnon1: N | 9.103
- COC(=O)C(C([OH2+])CO)N(C(=O)c1nn[nH]n1)c1cnon1: O | 9.012
- COC(=[OH+])C(C(O)CO)N(C(=O)c1nn[nH]n1)c1cnon1: O | 8.976
- COC(=O)C(C(O)CO)N(C(=[OH+])c1nn[nH]n1)c1cnon1: O | 8.919
- COC(=O)C(C(O)CO)N(C(=O)c1nn[nH]n1)c1c[nH+]on1: N | 8.573
- COC(=O)C(C(O)CO)N(C(=O)c1nn[nH][nH+]1)c1cnon1: N | 8.479
- COC(=O)C(C(O)CO)N(C(=O)c1n[nH][nH+]n1)c1cnon1: N | 8.051

COC(=O)C(C)Oc1nsnc1OC

- COC(=O)C(C)Oc1[nH+]snc1OC: N | 9.246
- COC(=O)C(C)Oc1ns[nH+]c1OC: N | 9.085
- COC(=[OH+])C(C)Oc1nsnc1OC: O | 8.760